## Proton affinities of CC(C)C(F)CSc1nnns1 (calculated, isolated molecules, 298.15 K, ±2 kJ/mol)

ion formed: atom; proton affinity (kJ/mol)
CC(C)C(F)CSc1[nH+]nns1: N; 870.2
CC(C)C(F)CSc1n[nH+]ns1: N; 852.8
CC(C)C(F)CSc1nn[nH+]s1: N; 831.1
CC(C)C(F)C[SH+]c1nnns1: S; 747.7